Calculated hydrogenation of the C=O bond with [H][H] by substituent (gas phase, 298.15 K, ±3 kJ/mol):

substituent: molecule; product; reaction enthalpy (kJ/mol)
cyanomethyl: CC(=O)NCC(=O)CC#N; CC(=O)NCC(O)CC#N; -87
4-chlorophenyl: CC(=O)NCC(=O)c1ccc(Cl)cc1; CC(=O)NCC(O)c1ccc(Cl)cc1; -60
methyl: CC(=O)CNC(C)=O; CC(=O)NCC(C)O; -61
dihydroxyboryl: CC(=O)NCC(=O)B(O)O; CC(=O)NCC(O)B(O)O; -86
ethyl: CCC(=O)CNC(C)=O; CCC(O)CNC(C)=O; -60
chloromethyl: CC(=O)NCC(=O)CCl; CC(=O)NCC(O)CCl; -87
hydroxymethyl: CC(=O)NCC(=O)CO; CC(=O)NCC(O)CO; -78
H: CC(=O)NCC=O; CC(=O)NCCO; -76